# Reaction enthalpies from bond strengths (calculated, gas phase, 298.15 K, bond dissociation enthalpies in kcal/mol, from a machine-learned potential, ±0.5 kcal/mol)

C=Cc1c[nH]c(Cl)n1 + hydrogen fluoride (F) → C=CF + Clc1ncc[nH]1; broken C-C in C=Cc1c[nH]c(Cl)n1 123.5, F-H in hydrogen fluoride (F) 136.3; formed C-F in C=CF 124.1, C-H in Clc1ncc[nH]1 118.1; ΔH 259.8 - 242.2 = 17.6 kcal/mol